## Conformers (computed, isolated molecules, atoms numbered as in the SMILES, hydrogens last, ±0.004 eV)

### CC(=O)Oc1ccnc(C(C)(C)C)n1

conformer	shape	energy above the lowest (eV)
1	C1-C2-O4-C5 -178°; C2-O4-C5-C6 53°; N8-C9-C10-C11 3°	0.000
2	C1-C2-O4-C5 170°; C2-O4-C5-C6 116°; N8-C9-C10-C11 2°	0.000
3	C1-C2-O4-C5 -179°; C2-O4-C5-C6 -78°; N8-C9-C10-C11 -120°	0.010
4	C1-C2-O4-C5 35°; C2-O4-C5-C6 -152°; N8-C9-C10-C11 -117°	0.096
5	C1-C2-O4-C5 36°; C2-O4-C5-C6 -154°; N8-C9-C10-C11 35°	0.100

### COC[C@H](C)CN

conformer	shape	energy above the lowest (eV)
1	C1-O2-C3-C4 -178°; O2-C3-C4-C5 68°; C3-C4-C6-N7 -52°; C4-C6-N7-H19 -165°	0.000
2	C1-O2-C3-C4 179°; O2-C3-C4-C5 175°; C3-C4-C6-N7 53°; C4-C6-N7-H19 -80°	0.001
3	C1-O2-C3-C4 -176°; O2-C3-C4-C5 -172°; C3-C4-C6-N7 65°; C4-C6-N7-H19 -164°	0.007
4	C1-O2-C3-C4 -180°; O2-C3-C4-C5 -177°; C3-C4-C6-N7 -74°; C4-C6-N7-H19 48°; hydrogen bond N7-H···O2 2.20 Å	0.012
5	C1-O2-C3-C4 -178°; O2-C3-C4-C5 -62°; C3-C4-C6-N7 -63°; C4-C6-N7-H19 -68°	0.012

### CP(C)c1nsc2ncncc12

conformer	shape	energy above the lowest (eV)
1	C1-P2-C4-N5 -50°	0.000
2	C1-P2-C4-N5 -129°	0.120

### CN(C)c1cccc(C(=O)NCC(N)=O)c1

conformer	shape	energy above the lowest (eV)
1	C1-N2-C4-C5 17°; C7-C8-C9-O10 -156°; C8-C9-N11-C12 -179°; C9-N11-C12-C13 -82°; N11-C12-C13-N14 68°; hydrogen bond N14-H···O10 2.01 Å	0.000
2	C1-N2-C4-C5 16°; C7-C8-C9-O10 -156°; C8-C9-N11-C12 177°; C9-N11-C12-C13 84°; N11-C12-C13-N14 -68°; hydrogen bond N14-H···O10 2.03 Å	0.007
3	C1-N2-C4-C5 -166°; C7-C8-C9-O10 -158°; C8-C9-N11-C12 177°; C9-N11-C12-C13 84°; N11-C12-C13-N14 -66°; hydrogen bond N14-H···O10 2.02 Å	0.010
4	C1-N2-C4-C5 166°; C7-C8-C9-O10 -25°; C8-C9-N11-C12 179°; C9-N11-C12-C13 82°; N11-C12-C13-N14 -68°; hydrogen bond N14-H···O10 2.01 Å	0.032
5	C1-N2-C4-C5 -163°; C7-C8-C9-O10 163°; C8-C9-N11-C12 -177°; C9-N11-C12-C13 173°; N11-C12-C13-N14 175°	0.048